## Bond dissociation enthalpy by substituent, calculated (isolated molecules, 298.15 K, machine-learned potential, ±0.02 eV)

| substituent | molecule | product | bond dissociation enthalpy (eV) |
| --- | --- | --- | --- |
| bromo | O=C(O)c1c[nH]c2cc(Br)ccc12 | O=C(O)c1c[nH]c2[c]c(Br)ccc12 + [H] | 4.988 |
| acetyl | CC(=O)c1ccc2c(C(=O)O)c[nH]c2c1 | CC(=O)c1[c]c2[nH]cc(C(=O)O)c2cc1 + [H] | 4.928 |
| cyano | N#Cc1ccc2c(C(=O)O)c[nH]c2c1 | N#Cc1[c]c2[nH]cc(C(=O)O)c2cc1 + [H] | 5.009 |
| formyl | O=Cc1ccc2c(C(=O)O)c[nH]c2c1 | O=Cc1[c]c2[nH]cc(C(=O)O)c2cc1 + [H] | 4.986 |
| fluoro | O=C(O)c1c[nH]c2cc(F)ccc12 | O=C(O)c1c[nH]c2[c]c(F)ccc12 + [H] | 5.052 |
| chloro | O=C(O)c1c[nH]c2cc(Cl)ccc12 | O=C(O)c1c[nH]c2[c]c(Cl)ccc12 + [H] | 5.011 |
| H | O=C(O)c1c[nH]c2ccccc12 | O=C(O)c1c[nH]c2[c]cccc12 + [H] | 4.929 |
| ethyl | CCc1ccc2c(C(=O)O)c[nH]c2c1 | CCc1[c]c2[nH]cc(C(=O)O)c2cc1 + [H] | 4.928 |
| trifluoromethyl | O=C(O)c1c[nH]c2cc(C(F)(F)F)ccc12 | O=C(O)c1c[nH]c2[c]c(C(F)(F)F)ccc12 + [H] | 5.000 |
| acetoxy | CC(=O)Oc1ccc2c(C(=O)O)c[nH]c2c1 | CC(=O)Oc1[c]c2[nH]cc(C(=O)O)c2cc1 + [H] | 4.939 |
| isopropyl | CC(C)c1ccc2c(C(=O)O)c[nH]c2c1 | CC(C)c1[c]c2[nH]cc(C(=O)O)c2cc1 + [H] | 4.916 |
| acetamido | CC(=O)Nc1ccc2c(C(=O)O)c[nH]c2c1 | CC(=O)Nc1[c]c2[nH]cc(C(=O)O)c2cc1 + [H] | 4.956 |

| substituent | molecule | product | bond dissociation enthalpy (eV) |
| --- | --- | --- | --- |
| dimethylamino | CN(C)CC(N)CF | CN(C)C[CH]N + [CH2]F | 3.629 |
| carboxy | NC(CF)CC(=O)O | N[CH]CC(=O)O + [CH2]F | 3.701 |
| ethyl | CCCC(N)CF | CCC[CH]N + [CH2]F | 3.733 |
| acetoxy | CC(=O)OCC(N)CF | CC(=O)OC[CH]N + [CH2]F | 3.579 |
| ethynyl | C#CCC(N)CF | C#CC[CH]N + [CH2]F | 3.723 |
| tert-butyl | CC(C)(C)CC(N)CF | CC(C)(C)C[CH]N + [CH2]F | 3.639 |
| nitro | NC(CF)C[N+](=O)[O-] | N[CH]C[N+](=O)[O-] + [CH2]F | 3.554 |
| isopropyl | CC(C)CC(N)CF | CC(C)C[CH]N + [CH2]F | 3.713 |
| chloro | NC(CF)CCl | N[CH]CCl + [CH2]F | 3.569 |
| methylsulfonyl | CS(=O)(=O)CC(N)CF | CS(=O)(=O)C[CH]N + [CH2]F | 3.505 |
| bromo | NC(CF)CBr | N[CH]CBr + [CH2]F | 3.440 |
| formyl | NC(CF)CC=O | N[CH]CC=O + [CH2]F | 3.674 |

| substituent | molecule | product | bond dissociation enthalpy (eV) |
| --- | --- | --- | --- |
| methylthio | CSCOc1cccc(C(C)=O)c1 | CSC[O] + CC(=O)c1c[c]ccc1 | 4.341 |
| acetoxy | CC(=O)OCOc1cccc(C(C)=O)c1 | CC(=O)OC[O] + CC(=O)c1c[c]ccc1 | 4.345 |
| acetyl | CC(=O)COc1cccc(C(C)=O)c1 | CC(=O)C[O] + CC(=O)c1c[c]ccc1 | 4.382 |
| benzyl | CC(=O)c1cccc(OCCc2ccccc2)c1 | CC(=O)c1c[c]ccc1 + [O]CCc1ccccc1 | 4.452 |
| methoxycarbonyl | COC(=O)COc1cccc(C(C)=O)c1 | COC(=O)C[O] + CC(=O)c1c[c]ccc1 | 4.483 |
| amino | CC(=O)c1cccc(OCN)c1 | CC(=O)c1c[c]ccc1 + NC[O] | 4.421 |
| trifluoromethyl | CC(=O)c1cccc(OCC(F)(F)F)c1 | CC(=O)c1c[c]ccc1 + [O]CC(F)(F)F | 4.437 |
| tert-butyl | CC(=O)c1cccc(OCC(C)(C)C)c1 | CC(=O)c1c[c]ccc1 + CC(C)(C)C[O] | 4.439 |
| H | COc1cccc(C(C)=O)c1 | C[O] + CC(=O)c1c[c]ccc1 | 4.448 |
| carbamoyl | CC(=O)c1cccc(OCC(N)=O)c1 | CC(=O)c1c[c]ccc1 + NC(=O)C[O] | 4.387 |
| vinyl | C=CCOc1cccc(C(C)=O)c1 | C=CC[O] + CC(=O)c1c[c]ccc1 | 4.452 |
| phenyl | CC(=O)c1cccc(OCc2ccccc2)c1 | CC(=O)c1c[c]ccc1 + [O]Cc1ccccc1 | 4.451 |